## Isomers, computed (isolated molecules, 298.15 K, ±0.9 kJ/mol)

### C7H9NO2

| isomer | ΔH relative to the lowest isomer listed (kJ/mol) |
| --- | --- |
| CC/C=C/C(=O)OCC#N | 0.0 |
| CC/C=C\C(=O)OCC#N | 8.9 |

### C6H7NO4

| isomer | ΔH relative to the lowest isomer listed (kJ/mol) |
| --- | --- |
| N#C[C@@](O)(C[C@H]1CO1)C(=O)O | 0.0 |
| N#C[C@@](O)(C[C@@H]1CO1)C(=O)O | 0.1 |